## Computed proton affinities (gas phase, 298.15 K, from a machine-learned potential, ±0.5 kcal/mol)

### OCc1nnsn1

| ion formed | atom | proton affinity (kcal/mol) |
| --- | --- | --- |
| OCc1nsn[nH+]1 | N | 203.9 |
| OCc1nns[nH+]1 | N | 193.7 |
| OCc1n[nH+]sn1 | N | 189.4 |
| [OH2+]Cc1nnsn1 | O | 183.5 |

### OCc1nsnc1F

| ion formed | atom | proton affinity (kcal/mol) |
| --- | --- | --- |
| OCc1[nH+]snc1F | N | 199.3 |
| OCc1ns[nH+]c1F | N | 191.1 |
| [OH2+]Cc1nsnc1F | O | 183.0 |

### OCn1c(B(O)O)cnc1Cn1nnnc1CNc1cnccn1

| ion formed | atom | proton affinity (kcal/mol) |
| --- | --- | --- |
| OCn1c(B(O)O)cnc1Cn1nnnc1CNc1c[nH+]ccn1 | N | 224.6 |
| OCn1c(B(O)O)cnc1Cn1nnnc1CNc1cncc[nH+]1 | N | 223.4 |
| OCn1c(B(O)O)c[nH+]c1Cn1nnnc1CNc1cnccn1 | N | 222.2 |
| OCn1c(B(O)O)cnc1Cn1nn[nH+]c1CNc1cnccn1 | N | 216.3 |
| OCn1c(B(O)O)cnc1Cn1nnnc1C[NH2+]c1cnccn1 | N | 214.9 |
| OCn1c(B(O)O)cnc1Cn1n[nH+]nc1CNc1cnccn1 | N | 214.1 |
| OCn1c(B(O)O)cnc1Cn1[nH+]nnc1CNc1cnccn1 | N | 200.9 |
| OB(O)c1cnc(Cn2nnnc2CNc2cnccn2)n1C[OH2+] | O | 191.7 |
| OCn1c(B(O)[OH2+])cnc1Cn1nnnc1CNc1cnccn1 | O | 175.3 |

### OCn1ccnc1

| ion formed | atom | proton affinity (kcal/mol) |
| --- | --- | --- |
| OCn1cc[nH+]c1 | N | 228.5 |

### OCn1ccnc1F

| ion formed | atom | proton affinity (kcal/mol) |
| --- | --- | --- |
| OCn1cc[nH+]c1F | N | 218.6 |

### OCn1cncc1C=NO

| ion formed | atom | proton affinity (kcal/mol) |
| --- | --- | --- |
| OCn1c[nH+]cc1C=NO | N | 225.9 |
| OCn1cncc1C=[NH+]O | N | 209.5 |
| OCn1cncc1C=N[OH2+] | O | 178.0 |

### OCn1ncnc1F

| ion formed | atom | proton affinity (kcal/mol) |
| --- | --- | --- |
| OCn1nc[nH+]c1F | N | 206.5 |
| OCn1[nH+]cnc1F | N | 201.4 |

### OCn1nnnc1Cl

| ion formed | atom | proton affinity (kcal/mol) |
| --- | --- | --- |
| OCn1nn[nH+]c1Cl | N | 203.6 |
| OCn1n[nH+]nc1Cl | N | 202.5 |
| OCn1[nH+]nnc1Cl | N | 189.7 |

### ON(C#Cc1ccnc2cnncc12)C1CC1

| ion formed | atom | proton affinity (kcal/mol) |
| --- | --- | --- |
| ON(C#Cc1ccnc2cn[nH+]cc12)C1CC1 | N | 230.5 |
| ON(C#Cc1ccnc2c[nH+]ncc12)C1CC1 | N | 229.9 |
| ON(C#Cc1cc[nH+]c2cnncc12)C1CC1 | N | 224.2 |
| O[NH+](C#Cc1ccnc2cnncc12)C1CC1 | N | 192.6 |

### ON(CC(F)F)c1nc(Cl)nc(C#Cc2nnns2)c1F

| ion formed | atom | proton affinity (kcal/mol) |
| --- | --- | --- |
| ON(CC(F)F)c1nc(Cl)[nH+]c(C#Cc2nnns2)c1F | N | 213.4 |
| ON(CC(F)F)c1[nH+]c(Cl)nc(C#Cc2nnns2)c1F | N | 206.8 |
| ON(CC(F)F)c1nc(Cl)nc(C#Cc2[nH+]nns2)c1F | N | 202.3 |
| ON(CC(F)F)c1nc(Cl)nc(C#Cc2n[nH+]ns2)c1F | N | 199.2 |
| ON(CC(F)F)c1nc(Cl)nc(C#Cc2nn[nH+]s2)c1F | N | 192.7 |
| O[NH+](CC(F)F)c1nc(Cl)nc(C#Cc2nnns2)c1F | N | 192.4 |

### ON(c1cnncc1Cc1c[nH]cn1)C(F)F

| ion formed | atom | proton affinity (kcal/mol) |
| --- | --- | --- |
| ON(c1cn[nH+]cc1Cc1c[nH]cn1)C(F)F | N | 236.8 |
| ON(c1c[nH+]ncc1Cc1c[nH]cn1)C(F)F | N | 232.6 |
| ON(c1cnncc1Cc1c[nH]c[nH+]1)C(F)F | N | 222.4 |

### ON=C(Br)C1CCCS1

| ion formed | atom | proton affinity (kcal/mol) |
| --- | --- | --- |
| O[NH+]=C(Br)C1CCCS1 | N | 206.9 |
| ON=C(Br)C1CCC[SH+]1 | S | 203.4 |